Reaction enthalpies from bond strengths, computed (isolated molecules, 298.15 K, bond dissociation enthalpies in kcal/mol, from a machine-learned potential, ±0.5 kcal/mol)

C#CC(Cl)CCC=O + [H][H] -> C#CC(C)Cl + CC=O: ΔH -9.3 kcal/mol
  broken: C-C in C#CC(Cl)CCC=O 84.2, H-H in [H][H] 104.1
  formed: C-H in C#CC(C)Cl 102.3, C-H in CC=O 95.3

CC(=O)OC(C)NC(=O)c1ccccc1 + [H][H] -> CC(=O)OC(C)NC=O + c1ccccc1: ΔH -0.4 kcal/mol
  broken: C-C in CC(=O)OC(C)NC(=O)c1ccccc1 102.0, H-H in [H][H] 104.1
  formed: C-H in CC(=O)OC(C)NC=O 93.9, C-H in c1ccccc1 112.6